Geometry (calculated, isolated molecules, Å, at the energy minimum)

18
C7H8F2O
C 2.6841 2.0419 1.1055
C -0.9424 -0.0612 -0.7485
H 2.9585 3.0185 0.7210
F -3.6601 -2.1122 -0.3397
H 2.4430 2.1140 2.1666
F -2.3700 -2.9699 -1.8770
H -0.2258 -1.4798 0.7395
C -2.3784 -2.1366 -0.7998
H -2.6029 -0.3531 -2.0046
H 3.5246 1.3535 1.0123
O 0.9764 2.1503 -0.5476
C 1.0225 0.1687 0.7776
H -1.7594 -2.5877 -0.0297
H 1.6015 -0.2946 1.5668
C -0.0371 -0.5108 0.2953
C -1.9762 -0.7710 -1.2275
H -0.7538 0.9193 -1.1571
C 1.4955 1.5106 0.3469

Structure: CC(=O)/C=C\C=C/C(F)F

18
C7H8F2O
C -1.9399 0.4747 0.5500
O -1.7193 -0.6375 0.9908
F 3.9254 -1.7633 0.5876
C -3.2846 1.1339 0.7150
C 2.8617 -1.9426 -0.2437
H -3.1721 2.0849 1.2367
C 0.9429 -0.3904 -0.2030
H -3.9497 0.4813 1.2709
H 2.1888 -2.6656 0.2137
H 0.3452 -1.1391 0.2966
C 2.2153 -0.6383 -0.5369
H -1.2415 2.2690 -0.4829
H -3.7110 1.3530 -0.2647
C 0.3240 0.8897 -0.4963
H 0.9468 1.5980 -1.0321
C -0.9263 1.2782 -0.1806
F 3.3583 -2.4852 -1.3896
H 2.8361 0.0996 -1.0314

Structure: CC(=O)/C=C\C=C\C(F)F

25
C10H10FNO2S
H 2.7940 -0.8417 3.0012
C 1.0932 -1.5248 -0.4059
C 2.1332 -2.3057 1.5930
O -1.5547 -0.4958 -2.2509
C 1.5366 -2.5837 0.3753
H -3.4574 1.2644 0.1702
H -4.1542 0.0076 -0.8904
H 1.3453 1.8264 -0.6627
C 1.8645 0.0360 1.2543
C 2.3102 -1.0142 2.0515
H -3.4119 1.4632 -1.6184
S -1.8195 -0.1269 -0.8427
F 2.5606 -3.3252 2.3515
C 1.2475 -0.2045 0.0251
N -1.4713 3.4124 -1.7955
O -0.8922 1.5805 0.9519
C 0.7267 0.9393 -0.8010
C -3.3754 0.7589 -0.7903
H 0.6178 -1.7210 -1.3582
H 2.0166 1.0551 1.5873
H 0.7206 0.6866 -1.8610
H -0.4235 0.8875 1.4354
C -1.1241 2.5093 -1.1621
C -0.7086 1.3248 -0.4120
H 1.4261 -3.6086 0.0545

Structure: C[S@@](=O)[C@](O)(C#N)Cc1ccc(F)cc1

13
C4H3F4NO
H 0.3925 0.5347 1.1307
F -2.1503 1.9453 -1.3893
C -1.7227 1.2280 -0.3731
H 1.8600 -0.0087 -0.8697
F -1.6146 2.0212 0.6974
C 0.0695 -0.1020 0.3074
H -0.6134 -0.8685 0.6718
N 2.7422 -1.8833 1.5187
C 1.2688 -0.7548 -0.3393
F -2.6433 0.3081 -0.0792
C 2.1009 -1.4025 0.6868
O -0.5443 0.6784 -0.7143
F 0.8546 -1.6958 -1.2480

Structure: N#C[C@@H](F)COC(F)(F)F

16
C5H8N2O
N -1.8683 -1.1403 2.4560
H 1.3907 -0.7739 -1.6695
C -0.3298 -1.0263 0.4714
H 0.5686 2.1811 -1.7012
C 0.3907 0.0175 -0.0050
H -1.6457 -2.1073 2.6226
H -0.2749 0.8881 -2.5505
H 2.2505 0.5226 -0.8542
C 0.6962 1.2132 -2.1807
H 1.3649 1.3350 -3.0306
O 0.2237 1.0916 0.7827
C -0.9584 -0.4966 1.6348
C 1.2658 0.1971 -1.1925
H -2.0238 -0.6425 3.3185
N -0.6352 0.7548 1.8414
H -0.4150 -2.0140 0.0565

Structure: CCc1cc(N)no1

19
C5H9N3OS
C 0.1917 0.5246 2.2239
N -1.5769 -1.0306 0.0447
C -0.1201 -1.1488 0.0300
H 2.3962 -0.8037 -1.5846
N 1.8516 1.1331 -2.1278
N 0.7657 1.8597 -1.8179
H 0.1926 -2.1179 -0.3686
S 0.5111 -1.1784 1.7380
C 1.6580 -0.0237 -1.5067
H 0.6798 2.7877 -2.1875
H -2.2391 -2.1170 1.4448
C 0.4401 -0.0431 -0.7932
C -0.1070 1.2031 -1.0214
H -1.0235 1.6513 -0.6816
H 0.4151 0.5878 3.2860
H -0.8543 0.7735 2.0613
O -2.1237 -2.2713 0.5034
H -1.8898 -0.9987 -0.9207
H 0.8323 1.2125 1.6780

Structure: CS[C@@H](NO)c1cn[nH]c1